## Computed bond dissociation enthalpy by substituent (isolated molecules, 298.15 K, from a machine-learned potential, ±2 kJ/mol)

substituent: molecule, product, bond dissociation enthalpy (kJ/mol)
H: CSSCC(C)C, C[S] + CC(C)C[S], 270.2
carboxy: CC(C)CSSCC(=O)O, CC(C)C[S] + O=C(O)C[S], 279.7
methylsulfonyl: CC(C)CSSCS(C)(=O)=O, CC(C)C[S] + CS(=O)(=O)C[S], 283.5
2-thienyl: CC(C)CSSCc1cccs1, CC(C)C[S] + [S]Cc1cccs1, 287.6
4-nitrophenyl: CC(C)CSSCc1ccc([N+](=O)[O-])cc1, CC(C)C[S] + O=[N+]([O-])c1ccc(C[S])cc1, 288.2